Bond strengths (computed, isolated molecules, 298.15 K, from a machine-learned potential, ±1.9 kJ/mol)

**NCCNCC(N)=O**

| bond | radicals formed | bond dissociation enthalpy (kJ/mol) |
| --- | --- | --- |
| C-C | [CH2]N + [CH2]NCC(N)=O | 322.2 |
| C-C | [CH2]NCCN + N[C]=O | 338.9 |
| C-N | [NH]CCN + [CH2]C(N)=O | 339.4 |
| C-N | [CH2]CN + [NH]CC(N)=O | 350.9 |
| C-N | [NH2] (amino radical) + [CH2]CNCC(N)=O | 362.3 |
| C-H | NCCN[CH]C(N)=O + [H] (hydrogen atom) | 368.4 |
| C-H | NC[CH]NCC(N)=O + [H] (hydrogen atom) | 382.5 |
| N-H | NCC[N]CC(N)=O + [H] (hydrogen atom) | 393.3 |
| C-H | N[CH]CNCC(N)=O + [H] (hydrogen atom) | 394.4 |
| C-N | NCCNC[C]=O + [NH2] (amino radical) | 414.6 |
| N-H | [NH]CCNCC(N)=O + [H] (hydrogen atom) | 418.2 |
| N-H | [NH]C(=O)CNCCN + [H] (hydrogen atom) | 484.3 |

**N=CCC1CC1**

| bond | radicals formed | bond dissociation enthalpy (kJ/mol) |
| --- | --- | --- |
| C-H | N=C[CH]C1CC1 + [H] (hydrogen atom) | 356.7 |
| C-C | [CH]=N + [CH2]C1CC1 | 360.1 |
| C-C | [CH2]C=N + [CH]1CC1 | 367.9 |
| N-H | [N]=CCC1CC1 + [H] (hydrogen atom) | 374.3 |
| C-H | N=[C]CC1CC1 + [H] (hydrogen atom) | 416.6 |
| C-H | N=CC[C]1CC1 + [H] (hydrogen atom) | 445.6 |
| C-H | N=CCC1[CH]C1 + [H] (hydrogen atom) | 455.1 |

**CCc1ccc(C#N)s1**

| bond | radicals formed | bond dissociation enthalpy (kJ/mol) |
| --- | --- | --- |
| C-C | [CH3] (methyl radical) + [CH2]c1ccc(C#N)s1 | 312.2 |
| C-H | C[CH]c1ccc(C#N)s1 + [H] (hydrogen atom) | 348.4 |
| C-H | [CH2]Cc1ccc(C#N)s1 + [H] (hydrogen atom) | 426.0 |
| C-C | [CH2]C (ethyl radical) + N#Cc1cc[c]s1 | 452.9 |
| C-H | CCc1[c]cc(C#N)s1 + [H] (hydrogen atom) | 485.6 |
| C-H | CCc1c[c]c(C#N)s1 + [H] (hydrogen atom) | 488.9 |
| C-C | CCc1cc[c]s1 + [C]#N | 576.2 |

**CC(C)(C)CS(C)(=O)=O**

| bond | radicals formed | bond dissociation enthalpy (kJ/mol) |
| --- | --- | --- |
| C-S | CC(C)(C)C[S](=O)=O + [CH3] (methyl radical) | 294.4 |
| C-S | [CH2]C(C)(C)C + C[S](=O)=O | 296.7 |
| C-C | [CH3] (methyl radical) + C[C](C)CS(C)(=O)=O | 349.8 |
| C-C | C[C](C)C (tert-butyl radical) + [CH2]S(C)(=O)=O | 369.6 |
| C-H | CC(C)(C)[CH]S(C)(=O)=O + [H] (hydrogen atom) | 416.6 |
| C-H | [CH2]C(C)(C)CS(C)(=O)=O + [H] (hydrogen atom) | 429.1 |
| C-H | [CH2]S(=O)(=O)CC(C)(C)C + [H] (hydrogen atom) | 437.7 |

**[N-]=[N+]=Cc1cccs1**

| bond | radicals formed | bond dissociation enthalpy (kJ/mol) |
| --- | --- | --- |
| C-H | [N-]=[N+]=[C]c1cccs1 + [H] (hydrogen atom) | 372.2 |
| C-C | [CH]=[N+]=[N-] + [c]1cccs1 | 447.5 |
| C-H | [N-]=[N+]=Cc1c[c]cs1 + [H] (hydrogen atom) | 482.7 |
| C-H | [N-]=[N+]=Cc1[c]ccs1 + [H] (hydrogen atom) | 485.6 |
| C-H | [N-]=[N+]=Cc1cc[c]s1 + [H] (hydrogen atom) | 494.5 |

**NCCC1CC1**

| bond | radicals formed | bond dissociation enthalpy (kJ/mol) |
| --- | --- | --- |
| C-C | [CH2]N + [CH2]C1CC1 | 332.0 |
| C-N | [NH2] (amino radical) + [CH2]CC1CC1 | 358.1 |
| C-H | N[CH]CC1CC1 + [H] (hydrogen atom) | 383.2 |
| C-H | NC[CH]C1CC1 + [H] (hydrogen atom) | 406.8 |
| C-C | [CH2]CN + [CH]1CC1 | 412.6 |
| N-H | [NH]CCC1CC1 + [H] (hydrogen atom) | 416.2 |
| C-H | NCC[C]1CC1 + [H] (hydrogen atom) | 443.6 |
| C-H | NCCC1[CH]C1 + [H] (hydrogen atom) | 455.6 |

**C#CC(=N)CCl**

| bond | radicals formed | bond dissociation enthalpy (kJ/mol) |
| --- | --- | --- |
| C-Cl | C#CC([CH2])=N + [Cl] (chlorine atom) | 304.6 |
| C-C | C#C[C]=N + [CH2]Cl | 346.5 |
| C-H | C#CC(=N)[CH]Cl + [H] (hydrogen atom) | 368.7 |
| N-H | C#CC(=[N])CCl + [H] (hydrogen atom) | 395.5 |
| C-C | [C]#C + N=[C]CCl | 518.2 |
| C-H | [C]#CC(=N)CCl + [H] (hydrogen atom) | 558.5 |

**COC1CCN(CN)C1**

| bond | radicals formed | bond dissociation enthalpy (kJ/mol) |
| --- | --- | --- |
| C-N | COC1CC[N]C1 + [CH2]N | 312.2 |
| C-N | [CH2]N1CCC(OC)C1 + [NH2] (amino radical) | 337.0 |
| C-O | [CH3] (methyl radical) + NCN1CCC([O])C1 | 349.3 |
| C-O | C[O] (methoxy radical) + NCN1C[CH]CC1 | 354.3 |
| C-H | COC1[CH]N(CN)CC1 + [H] (hydrogen atom) | 374.6 |
| C-H | COC1C[CH]N(CN)C1 + [H] (hydrogen atom) | 382.5 |
| C-H | COC1CCN([CH]N)C1 + [H] (hydrogen atom) | 386.1 |
| C-H | CO[C]1CCN(CN)C1 + [H] (hydrogen atom) | 398.2 |
| C-H | [CH2]OC1CCN(CN)C1 + [H] (hydrogen atom) | 400.6 |
| C-H | COC1[CH]CN(CN)C1 + [H] (hydrogen atom) | 414.7 |
| N-H | COC1CCN(C[NH])C1 + [H] (hydrogen atom) | 422.5 |